Bond lengths and angles (calculated, isolated molecules, atoms numbered as in the SMILES, hydrogens last)

CC(=O)N/C=C/[C@H](C=O)c1ccccc1

bond	length (Å)
C1-C2	1.508
C2=O3	1.214
C2-N4	1.372
N4-C5	1.393
C5=C6	1.333
C6-C7	1.501
C7-C8	1.519
C8=O9	1.205
C7-C10	1.511
C10:C11	1.396
C11:C12	1.389
C12:C13	1.392
C13:C14	1.389
C14:C15	1.392
C15:C10	1.392

angle	value (degrees)
C1-C2-O3	122.6
C1-C2-N4	115.1
O3-C2-N4	122.4
C2-N4-C5	122.5
N4-C5-C6	123.2
C5-C6-C7	124.0
C6-C7-C8	111.6
C6-C7-C10	114.8
C8-C7-C10	109.1
C7-C8-O9	124.8
C7-C10-C11	119.9
C7-C10-C15	121.0
C11-C10-C15	119.1
C10-C11-C12	120.5

C#CC[C@H](C=O)CCc1ccccc1

bond	length (Å)
C1#C2	1.206
C2-C3	1.461
C3-C4	1.529
C4-C5	1.512
C5=O6	1.206
C4-C7	1.533
C7-C8	1.531
C8-C9	1.506
C9:C10	1.397
C10:C11	1.389
C11:C12	1.391
C12:C13	1.389
C13:C14	1.391
C14:C9	1.393

angle	value (degrees)
C1-C2-C3	178.6
C2-C3-C4	112.2
C3-C4-C5	110.5
C3-C4-C7	114.6
C5-C4-C7	112.5
C4-C5-O6	124.5
C4-C7-C8	115.1
C7-C8-C9	113.2
C8-C9-C10	120.4
C8-C9-C14	121.2
C10-C9-C14	118.4
C9-C10-C11	120.9
C10-C11-C12	120.1
C11-C12-C13	119.6

C[S@](=O)C[C@H](O)[C@H](O)C1CC1

bond	length (Å)
C1-S2	1.791
S2=O3	1.498
S2-C4	1.804
C4-C5	1.531
C5-O6	1.411
C5-C7	1.535
C7-O8	1.419
C7-C9	1.500
C9-C10	1.498
C10-C11	1.504
C11-C9	1.505

angle	value (degrees)
C1-S2-O3	105.3
C1-S2-C4	96.1
O3-S2-C4	106.9
S2-C4-C5	113.9
C4-C5-O6	110.1
C4-C5-C7	116.4
O6-C5-C7	109.3
C5-C7-O8	110.0
C5-C7-C9	113.8
O8-C7-C9	113.1
C7-C9-C10	118.5
C7-C9-C11	118.2
C10-C9-C11	60.1
C9-C10-C11	60.2

C[S@](=O)C[C@H](O)[C@@H](O)C1CC1

bond	length (Å)
C1-S2	1.790
S2=O3	1.494
S2-C4	1.803
C4-C5	1.525
C5-O6	1.414
C5-C7	1.526
C7-O8	1.417
C7-C9	1.503
C9-C10	1.497
C10-C11	1.505
C11-C9	1.503

angle	value (degrees)
C1-S2-O3	106.5
C1-S2-C4	97.0
O3-S2-C4	106.0
S2-C4-C5	109.2
C4-C5-O6	110.9
C4-C5-C7	111.1
O6-C5-C7	106.0
C5-C7-O8	109.5
C5-C7-C9	111.0
O8-C7-C9	112.5
C7-C9-C10	118.6
C7-C9-C11	118.4
C10-C9-C11	60.2
C9-C10-C11	60.1

COc1cc(NN)cc(O)c1C(=O)O

bond	length (Å)
C1-O2	1.420
O2-C3	1.369
C3:C4	1.380
C4:C5	1.401
C5-N6	1.388
N6-N7	1.408
C5:C8	1.387
C8:C9	1.390
C9-O10	1.334
C9:C11	1.416
C11-C12	1.474
C12=O13	1.222
C12-O14	1.331
C11:C3	1.413

angle	value (degrees)
C1-O2-C3	118.4
O2-C3-C4	121.2
O2-C3-C11	116.2
C4-C3-C11	122.6
C3-C4-C5	118.8
C4-C5-N6	120.6
C4-C5-C8	120.6
N6-C5-C8	118.8
C5-N6-N7	117.2
C5-C8-C9	120.1
C8-C9-O10	116.9
C8-C9-C11	121.2
O10-C9-C11	121.9
C9-C11-C12	118.3